**Conformers (calculated, gas phase, atoms numbered as in the SMILES, hydrogens last, machine-learned potential, ±0.004 eV)**

C#C[C@H]1CN[C@](O)(Cl)[C@@]2(CC)NCN[C@@H]12

conformer,shape,energy above the lowest (eV)
1,N5-C6-O7-H21 154°; C6-C9-C10-C11 -62°; C2 on C3 equatorial; O7 on C6 axial; Cl8 on C6 equatorial; C10 on C9 axial; N12 on C9 axial; N14 on C15 axial; hydrogen bond O7-H···N12 1.88 Å,0.000
2,N5-C6-O7-H21 156°; C6-C9-C10-C11 100°; C2 on C3 equatorial; O7 on C6 axial; Cl8 on C6 equatorial; C10 on C9 axial; N12 on C9 equatorial; N14 on C15 axial; hydrogen bond O7-H···N12 1.93 Å,0.094
3,N5-C6-O7-H21 163°; C6-C9-C10-C11 -59°; C2 on C3 equatorial; O7 on C6 axial; Cl8 on C6 equatorial; C10 on C9 axial; N12 on C9 axial; N14 on C15 axial; hydrogen bond O7-H···N12 1.86 Å,0.101
4,N5-C6-O7-H21 166°; C6-C9-C10-C11 -171°; C2 on C3 equatorial; O7 on C6 axial; Cl8 on C6 equatorial; C10 on C9 axial; N12 on C9 equatorial; N14 on C15 axial; hydrogen bond O7-H···N12 1.93 Å,0.103

O=C(O)N1CS[C@H]2CCC[C@H]21

conformer,shape,energy above the lowest (eV)
1,O1-C2-O3-H12 -1°; O1-C2-N4-C5 164°,0.000
2,O1-C2-O3-H12 -1°; O1-C2-N4-C5 179°,0.017
3,O1-C2-O3-H12 1°; O1-C2-N4-C5 -2°,0.024
4,O1-C2-O3-H12 -176°; O1-C2-N4-C5 -8°,0.312